Proton affinities, computed (gas phase, 298.15 K, from a machine-learned potential, ±0.03 eV):

CC(C)(C)OC(=O)c1cnncc1C#N

ion formed	atom	proton affinity (eV)
CC(C)(C)OC(=O)c1c[nH+]ncc1C#N	N	9.166
CC(C)(C)OC(=O)c1cn[nH+]cc1C#N	N	9.084
CC(C)(C)OC(=[OH+])c1cnncc1C#N	O	8.360
CC(C)(C)OC(=O)c1cnncc1C#[NH+]	N	8.239
CC(C)(C)[OH+]C(=O)c1cnncc1C#N	O	7.738

CC(C)(C)OC12CCSCCC1SCC2

ion formed	atom	proton affinity (eV)
CC(C)(C)[OH+]C12CCSCCC1SCC2	O	9.456
CC(C)(C)OC12CCSCCC1[SH+]CC2	S	9.298
CC(C)(C)OC12CCSC1CC[SH+]CC2	S	9.152

CC(C)(C)OC1CC(CN)NCCC(Cl)(OC(F)(F)F)C1

ion formed	atom	proton affinity (eV)
CC(C)(C)OC1CC(CN)[NH2+]CCC(Cl)(OC(F)(F)F)C1	N	10.130
CC(C)(C)OC1CC(C[NH3+])NCCC(Cl)(OC(F)(F)F)C1	N	9.864